# Calculated acidities (isolated molecules, 298.15 K, ±2 kJ/mol)

## CCC(C(=O)O)C(=O)NCC(N)=O

ion formed,atom,deprotonation enthalpy (kJ/mol)
CCC(C(=O)[O-])C(=O)NCC(N)=O,O,1350.6
CCC(C(=O)O)C(=O)[N-]CC(N)=O,N,1377.8
CC[C-](C(=O)O)C(=O)NCC(N)=O,C,1399.3
CCC(C(=O)O)C(=O)NCC([NH-])=O,N,1434.7
CCC(C(=O)O)C(=O)N[CH-]C(N)=O,C,1464.7

## CC(C)(C)CC(=O)C=CCCN

ion formed,atom,deprotonation enthalpy (kJ/mol)
CC(C)(C)[CH-]C(=O)C=CCCN,C,1496.4
CC(C)(C)CC(=O)C=CCC[NH-],N,1616.8

## C=CCC(N)(C#N)Cc1ccc(C)cc1

ion formed,atom,deprotonation enthalpy (kJ/mol)
C=CCC([NH-])(C#N)Cc1ccc(C)cc1,N,1562.8